Electron affinities of radicals (calculated, gas phase, 298.15 K, ±0.5 kcal/mol)

| radical | anion | electron affinity (kcal/mol) |
| --- | --- | --- |
| CC1CCCC(C[NH])N1 | CC1CCCC(C[NH-])N1 | 22.0 |
| CC1CCCC(CN)[N]1 | CC1CCCC(CN)[N-]1 | 27.0 |
| [CH2]C(=O)c1nnsn1 | [CH2-]C(=O)c1nnsn1 | 57.5 |